# Calculated reaction enthalpies from bond strengths (gas phase, 298.15 K, bond dissociation enthalpies in kJ/mol, ±1.9 kJ/mol)

NCC1C=COC1 + O → OCC1C=COC1 + N
Broken: C-N in NCC1C=COC1 362, O-H in O 496
Formed: C-O in OCC1C=COC1 401, N-H in N 449
ΔH = 858 - 850 = 8 kJ/mol

O=CC1C=COC1 + Cl → O=CCl + C1=COCC1
Broken: C-C in O=CC1C=COC1 274, Cl-H in Cl 431
Formed: C-Cl in O=CCl 347, C-H in C1=COCC1 344
ΔH = 705 - 691 = 14 kJ/mol